# Bond lengths and angles, calculated (gas phase, atoms numbered as in the SMILES, hydrogens last)

## O=C(O)C(=O)CC(=O)[N+](=O)[O-]

{"bond": "O1=C2", "length_angstrom": 1.201}
{"bond": "C2-O3", "length_angstrom": 1.321}
{"bond": "C2-C4", "length_angstrom": 1.531}
{"bond": "C4=O5", "length_angstrom": 1.205}
{"bond": "C4-C6", "length_angstrom": 1.509}
{"bond": "C6-C7", "length_angstrom": 1.502}
{"bond": "C7=O8", "length_angstrom": 1.177}
{"bond": "C7-N9", "length_angstrom": 1.558}
{"bond": "N9=O10", "length_angstrom": 1.204}
{"bond": "N9-O11", "length_angstrom": 1.229}

{"angle": "O1-C2-O3", "value_degrees": 125.0}
{"angle": "O1-C2-C4", "value_degrees": 121.1}
{"angle": "O3-C2-C4", "value_degrees": 113.9}
{"angle": "C2-C4-O5", "value_degrees": 119.5}
{"angle": "C2-C4-C6", "value_degrees": 116.3}
{"angle": "O5-C4-C6", "value_degrees": 124.0}
{"angle": "C4-C6-C7", "value_degrees": 116.2}
{"angle": "C6-C7-O8", "value_degrees": 129.1}
{"angle": "C6-C7-N9", "value_degrees": 112.5}
{"angle": "O8-C7-N9", "value_degrees": 118.1}
{"angle": "C7-N9-O10", "value_degrees": 117.6}
{"angle": "C7-N9-O11", "value_degrees": 115.2}
{"angle": "O10-N9-O11", "value_degrees": 127.2}

## O=C(O)CC(=O)C1CC1

{"bond": "O1=C2", "length_angstrom": 1.200}
{"bond": "C2-O3", "length_angstrom": 1.330}
{"bond": "C2-C4", "length_angstrom": 1.525}
{"bond": "C4-C5", "length_angstrom": 1.509}
{"bond": "C5=O6", "length_angstrom": 1.223}
{"bond": "C5-C7", "length_angstrom": 1.474}
{"bond": "C7-C8", "length_angstrom": 1.518}
{"bond": "C8-C9", "length_angstrom": 1.481}
{"bond": "C9-C7", "length_angstrom": 1.517}

{"angle": "O1-C2-O3", "value_degrees": 122.4}
{"angle": "O1-C2-C4", "value_degrees": 120.1}
{"angle": "O3-C2-C4", "value_degrees": 117.5}
{"angle": "C2-C4-C5", "value_degrees": 119.7}
{"angle": "C4-C5-O6", "value_degrees": 122.7}
{"angle": "C4-C5-C7", "value_degrees": 116.1}
{"angle": "O6-C5-C7", "value_degrees": 121.3}
{"angle": "C5-C7-C8", "value_degrees": 116.6}
{"angle": "C5-C7-C9", "value_degrees": 116.9}
{"angle": "C8-C7-C9", "value_degrees": 58.4}
{"angle": "C7-C8-C9", "value_degrees": 60.8}
{"angle": "C8-C9-C7", "value_degrees": 60.8}

## O=C(O)CC(=O)CC(=O)[SiH3]

{"bond": "O1=C2", "length_angstrom": 1.208}
{"bond": "C2-O3", "length_angstrom": 1.341}
{"bond": "C2-C4", "length_angstrom": 1.502}
{"bond": "C4-C5", "length_angstrom": 1.520}
{"bond": "C5=O6", "length_angstrom": 1.208}
{"bond": "C5-C7", "length_angstrom": 1.516}
{"bond": "C7-C8", "length_angstrom": 1.519}
{"bond": "C8=O9", "length_angstrom": 1.220}
{"bond": "C8-Si10", "length_angstrom": 1.917}

{"angle": "O1-C2-O3", "value_degrees": 122.4}
{"angle": "O1-C2-C4", "value_degrees": 126.0}
{"angle": "O3-C2-C4", "value_degrees": 111.5}
{"angle": "C2-C4-C5", "value_degrees": 115.4}
{"angle": "C4-C5-O6", "value_degrees": 119.5}
{"angle": "C4-C5-C7", "value_degrees": 119.1}
{"angle": "O6-C5-C7", "value_degrees": 121.3}
{"angle": "C5-C7-C8", "value_degrees": 113.9}
{"angle": "C7-C8-O9", "value_degrees": 119.8}
{"angle": "C7-C8-Si10", "value_degrees": 121.8}
{"angle": "O9-C8-Si10", "value_degrees": 118.4}